**Electron affinities of radicals (computed, isolated molecules, 298.15 K, machine-learned potential, ±1.9 kJ/mol)**

radical         anion            electron affinity (kJ/mol)
COC(=O)[CH]C=N  COC(=O)[CH-]C=N  223.3
COCC(=N)CCC[O]  COCC(=N)CCC[O-]  225.2